Reaction enthalpies from bond strengths (computed, gas phase, 298.15 K, bond dissociation enthalpies in kJ/mol, ±2 kJ/mol):

C#CC(C)CCl + hydrogen fluoride, F → C#CC(C)F + chloromethane, CCl: ΔH 57.0 kJ/mol
  broken: C-C in C#CC(C)CCl 319.9, F-H in hydrogen fluoride, F 570.3
  formed: C-F in C#CC(C)F 418.4, C-H in chloromethane, CCl 414.8

CN(CCN)C(=O)CO + chlorine, ClCl → hydrogen chloride, Cl + NCCN(CCl)C(=O)CO: ΔH -126.6 kJ/mol
  broken: H-C in CN(CCN)C(=O)CO 389.1, Cl-Cl in chlorine, ClCl 242.0
  formed: H-Cl in hydrogen chloride, Cl 431.1, C-Cl in NCCN(CCl)C(=O)CO 326.6

CC(=O)CC1=CCC1 + ammonia, N → methylamine, CN + O=CCC1=CCC1: ΔH 76.9 kJ/mol
  broken: C-C in CC(=O)CC1=CCC1 352.6, N-H in ammonia, N 448.6
  formed: C-N in methylamine, CN 352.4, C-H in O=CCC1=CCC1 371.9

C#CCC1C=C1N(C)C + hydrogen bromide, Br → C#CCBr + CN(C)C1=CC1: ΔH 47.7 kJ/mol
  broken: C-C in C#CCC1C=C1N(C)C 313.4, Br-H in hydrogen bromide, Br 364.7
  formed: C-Br in C#CCBr 236.6, C-H in CN(C)C1=CC1 393.8